## Computed bond dissociation enthalpy by substituent (isolated molecules, 298.15 K, machine-learned potential, ±2 kJ/mol)

{"substituent": "dimethylamino", "molecule": "CN(C)CS(=O)(=O)NCC#N", "product": "CN(C)C[S](=O)=O + N#CC[NH]", "bond_dissociation_enthalpy_kj_per_mol": 282}
{"substituent": "amino", "molecule": "N#CCNS(=O)(=O)CN", "product": "N#CC[NH] + NC[S](=O)=O", "bond_dissociation_enthalpy_kj_per_mol": 302}
{"substituent": "methoxy", "molecule": "COCS(=O)(=O)NCC#N", "product": "COC[S](=O)=O + N#CC[NH]", "bond_dissociation_enthalpy_kj_per_mol": 304}
{"substituent": "isopropyl", "molecule": "CC(C)CS(=O)(=O)NCC#N", "product": "CC(C)C[S](=O)=O + N#CC[NH]", "bond_dissociation_enthalpy_kj_per_mol": 309}
{"substituent": "hydroxy", "molecule": "N#CCNS(=O)(=O)CO", "product": "N#CC[NH] + O=[S](=O)CO", "bond_dissociation_enthalpy_kj_per_mol": 309}
{"substituent": "hydroxymethyl", "molecule": "N#CCNS(=O)(=O)CCO", "product": "N#CC[NH] + O=[S](=O)CCO", "bond_dissociation_enthalpy_kj_per_mol": 310}
{"substituent": "cyclopropyl", "molecule": "N#CCNS(=O)(=O)CC1CC1", "product": "N#CC[NH] + O=[S](=O)CC1CC1", "bond_dissociation_enthalpy_kj_per_mol": 314}
{"substituent": "acetamido", "molecule": "CC(=O)NCS(=O)(=O)NCC#N", "product": "CC(=O)NC[S](=O)=O + N#CC[NH]", "bond_dissociation_enthalpy_kj_per_mol": 315}
{"substituent": "methylthio", "molecule": "CSCS(=O)(=O)NCC#N", "product": "CSC[S](=O)=O + N#CC[NH]", "bond_dissociation_enthalpy_kj_per_mol": 315}
{"substituent": "vinyl", "molecule": "C=CCS(=O)(=O)NCC#N", "product": "C=CC[S](=O)=O + N#CC[NH]", "bond_dissociation_enthalpy_kj_per_mol": 317}
{"substituent": "trifluoromethyl", "molecule": "N#CCNS(=O)(=O)CC(F)(F)F", "product": "N#CC[NH] + O=[S](=O)CC(F)(F)F", "bond_dissociation_enthalpy_kj_per_mol": 318}
{"substituent": "mercapto", "molecule": "N#CCNS(=O)(=O)CS", "product": "N#CC[NH] + O=[S](=O)CS", "bond_dissociation_enthalpy_kj_per_mol": 318}
{"substituent": "chloro", "molecule": "N#CCNS(=O)(=O)CCl", "product": "N#CC[NH] + O=[S](=O)CCl", "bond_dissociation_enthalpy_kj_per_mol": 319}
{"substituent": "cyano", "molecule": "N#CCNS(=O)(=O)CC#N", "product": "N#CC[NH] + N#CC[S](=O)=O", "bond_dissociation_enthalpy_kj_per_mol": 320}
{"substituent": "carbamoyl", "molecule": "N#CCNS(=O)(=O)CC(N)=O", "product": "N#CC[NH] + NC(=O)C[S](=O)=O", "bond_dissociation_enthalpy_kj_per_mol": 321}
{"substituent": "formyl", "molecule": "N#CCNS(=O)(=O)CC=O", "product": "N#CC[NH] + O=CC[S](=O)=O", "bond_dissociation_enthalpy_kj_per_mol": 322}
{"substituent": "benzyl", "molecule": "N#CCNS(=O)(=O)CCc1ccccc1", "product": "N#CC[NH] + O=[S](=O)CCc1ccccc1", "bond_dissociation_enthalpy_kj_per_mol": 323}
{"substituent": "acetyl", "molecule": "CC(=O)CS(=O)(=O)NCC#N", "product": "CC(=O)C[S](=O)=O + N#CC[NH]", "bond_dissociation_enthalpy_kj_per_mol": 324}
{"substituent": "methoxycarbonyl", "molecule": "COC(=O)CS(=O)(=O)NCC#N", "product": "COC(=O)C[S](=O)=O + N#CC[NH]", "bond_dissociation_enthalpy_kj_per_mol": 327}
{"substituent": "methylsulfonyl", "molecule": "CS(=O)(=O)CS(=O)(=O)NCC#N", "product": "CS(=O)(=O)C[S](=O)=O + N#CC[NH]", "bond_dissociation_enthalpy_kj_per_mol": 331}